Calculated reaction energies (gas phase, 298.15 K, ±0.04 eV)

reaction: reaction enthalpy (eV); Gibbs energy of reaction (eV)
Cn1ccc(C(=O)O)n1 + chlorine, ClCl ⇌ Cn1cc(Cl)c(C(=O)O)n1 + hydrogen chloride, Cl: -1.003; -0.987
Cn1ccc(C(=O)O)n1 + chlorine, ClCl ⇌ O=C(O)c1ccn(CCl)n1 + hydrogen chloride, Cl: -1.134; -1.093
Cn1ccc(C(=O)O)n1 + nitric acid, O[N+](=O)[O-] ⇌ Cn1nc(C(=O)O)cc1[N+](=O)[O-] + water, O: -0.997; -0.921
Cn1ccc(C(=O)O)n1 + chlorine, ClCl ⇌ Cn1nc(C(=O)O)cc1Cl + hydrogen chloride, Cl: -1.126; -1.108
Cn1ccc(CCCC2CCC3NCCCCCC3C2)c1 + chlorine, ClCl ⇌ Cn1ccc(CCCC2CCC3NCCCCCC3C2)c1Cl + hydrogen chloride, Cl: -1.219; -1.126
Cn1ccc(CCCC2CCC3NCCCCCC3C2)c1 + chlorine, ClCl ⇌ Cn1ccc(CCCC2CCC3NCC(Cl)CCCC3C2)c1 + hydrogen chloride, Cl: -1.368; -1.351
Cn1ccc(CCCC2CCC3NCCCCCC3C2)c1 + nitric acid, O[N+](=O)[O-] ⇌ Cn1ccc(CCCC2CCC3NCCCCCC3C2)c1[N+](=O)[O-] + water, O: -1.275; -1.162
Cn1ccc(CCCC2CCC3NCCCCCC3C2)c1 + methane, C ⇌ CCC1CCC2NCCCCCC2C1 + CCc1ccn(C)c1: 0.166; -0.002